Bonds broken and formed, calculated (gas phase, 298.15 K, bond dissociation enthalpies in kJ/mol, from a machine-learned potential, ±3 kJ/mol)

NC(=O)c1c[nH]c(Cc2ccccc2)n1 + [H][H] -> c1ccc(Cc2ncc[nH]2)cc1 + NC=O
Broken: C-C in NC(=O)c1c[nH]c(Cc2ccccc2)n1 463.5, H-H in [H][H] 435.4
Formed: C-H in c1ccc(Cc2ncc[nH]2)cc1 490.9, C-H in NC=O 392.6
ΔH = 898.9 - 883.5 = 15.4 kJ/mol